## Conformers (computed, gas phase, atoms numbered as in the SMILES, hydrogens last, machine-learned potential, ±0.1 kcal/mol)

### CS(=O)(=O)[C@@H]1C[C@H]1c1ccc(C#N)cc1

conformer	shape	energy above the lowest (kcal/mol)
1	C1-S2-C5-C6 -84°; C6-C7-C8-C9 142°	0.00
2	C1-S2-C5-C6 149°; C6-C7-C8-C9 128°	0.82
3	C1-S2-C5-C6 19°; C6-C7-C8-C9 -40°	4.47

### CS(=O)(=O)[C@@H]1C[C@H]1c1ccc(Cl)cc1

conformer	shape	energy above the lowest (kcal/mol)
1	C1-S2-C5-C6 -83°; C6-C7-C8-C9 128°	0.00
2	C1-S2-C5-C6 149°; C6-C7-C8-C9 128°	0.56
3	C1-S2-C5-C6 148°; C6-C7-C8-C9 111°	0.66
4	C1-S2-C5-C6 19°; C6-C7-C8-C9 -48°	4.33

### CS(=O)(=O)[C@@H]1C[C@@H]1c1ccccc1

conformer	shape	energy above the lowest (kcal/mol)
1	C1-S2-C5-C6 134°; C6-C7-C8-C9 179°	0.00
2	C1-S2-C5-C6 -90°; C6-C7-C8-C9 -142°	1.65
3	C1-S2-C5-C6 27°; C6-C7-C8-C9 41°	2.77